Distorted molecules: calculated positions (Å) and forces (eV/Å, ±0.009); atoms in the order of the SMILES, hydrogens last

**CCC/N=C(\C)OC**

Energy above the relaxed shape: 1.81 eV

21
positions, forces
C -0.19 -0.42 2.69 3.06 3.13 -0.97
C -0.18 -1.43 1.59 -2.84 -4.65 2.89
C 0.44 -1.17 0.30 0.37 3.80 1.24
N -0.25 0.01 -0.24 1.44 0.53 -2.99
C 0.29 0.51 -1.33 -1.51 -1.42 1.74
C 1.52 0.09 -2.05 -4.47 -2.82 -4.43
O -0.36 1.51 -1.97 3.40 -0.99 -0.75
C -1.40 1.98 -1.30 -6.45 1.55 -0.45
H -0.71 -0.66 3.59 -0.26 -0.60 0.48
H 0.93 -0.17 2.93 -1.94 -0.40 0.04
H -0.59 0.59 2.34 0.23 -1.28 0.25
H -1.29 -1.76 1.49 1.72 0.41 -0.38
H 0.34 -2.41 1.98 -0.95 1.70 -0.38
H 1.45 -0.86 0.58 0.64 -0.23 -0.52
H 0.43 -2.04 -0.26 -0.01 -1.48 -1.64
H 2.28 0.19 -1.43 3.99 0.39 2.49
H 1.57 0.66 -3.02 0.32 -0.57 1.19
H 1.37 -1.09 -2.35 0.53 2.86 0.79
H -1.88 2.77 -1.97 0.83 -0.51 0.97
H -1.30 2.36 -0.29 0.80 0.10 0.27
H -2.25 1.23 -1.24 1.10 0.47 0.17

Bond to hydrogen, length, relaxed length, force on H away from its neighbour:
C1–H9 1.07 1.09 0.67
C1–H10 1.17 1.09 -1.93
C1–H11 1.14 1.08 -1.29
C2–H12 1.16 1.09 -1.73
C2–H13 1.18 1.09 -1.96
C3–H14 1.09 1.10 0.39
C3–H15 1.03 1.10 2.13
C6–H16 0.99 1.10 4.68
C6–H17 1.13 1.08 -1.30
C6–H18 1.23 1.09 -3.01
C8–H19 1.14 1.08 -1.27
C8–H20 1.08 1.08 0.36
C8–H21 1.14 1.09 -1.13

**OB(O)/C=C/B(O)O**

Energy above the relaxed shape: 0.30 eV

14
positions, forces
O -2.40 -0.51 -1.95 1.44 0.78 1.17
B -1.28 -0.89 -1.22 -0.65 -1.39 -0.48
O -0.82 -2.23 -1.22 0.96 3.02 1.46
C -0.55 0.16 -0.35 1.14 -1.44 0.29
C 0.56 -0.15 0.39 -1.59 1.02 -0.98
B 1.26 0.93 1.23 2.30 -2.21 0.93
O 2.41 0.50 1.95 -1.34 0.14 -0.86
O 0.83 2.17 1.24 -1.60 0.81 -0.94
H -2.79 -1.17 -2.48 -0.48 -0.92 -0.64
H -1.27 -2.81 -1.76 -1.29 -1.50 -1.46
H -0.90 1.15 -0.33 -0.49 1.24 0.08
H 0.92 -1.14 0.31 0.48 -1.01 0.15
H 2.81 1.20 2.45 0.28 0.32 0.29
H 1.28 2.77 1.79 0.83 1.14 0.99

Bond to hydrogen, length, relaxed length, force on H away from its neighbour:
O1–H9 0.93 0.96 1.22
O3–H10 0.91 0.95 2.46
C4–H11 1.05 1.09 1.33
C5–H12 1.06 1.09 1.10
O7–H13 0.95 0.96 0.51
O8–H14 0.93 0.96 1.72

**C=C(C)CSCNC(C)=O**

Energy above the relaxed shape: 1.19 eV

23
positions, forces
C -1.22 -1.82 0.83 -0.26 1.83 -2.07
C -1.62 -1.23 -0.31 -2.24 -0.85 -0.52
C -2.46 -1.98 -1.39 -0.01 1.88 1.93
C -1.42 0.23 -0.61 -0.84 -1.90 -2.38
S -0.22 0.36 -1.94 1.43 0.12 -0.18
C 1.38 -0.02 -0.97 -0.91 -0.24 -3.97
N 1.84 1.06 -0.28 0.11 -0.98 6.31
C 1.70 1.11 1.17 -0.21 -1.37 -3.38
C 2.20 2.37 1.77 -2.70 0.01 0.35
O 1.27 0.14 1.74 0.15 0.50 0.64
H -1.41 -2.83 0.99 -0.20 -1.60 0.40
H -0.65 -1.23 1.47 0.70 0.38 1.25
H -3.47 -1.58 -1.49 0.20 0.31 0.22
H -2.60 -2.99 -1.12 0.29 -1.34 -0.03
H -1.97 -1.79 -2.31 0.57 -0.39 -1.37
H -2.28 0.78 -1.01 0.01 -0.55 0.37
H -1.06 0.69 0.21 1.18 1.87 2.77
H 1.13 -0.84 -0.36 0.13 -0.78 0.86
H 2.12 -0.26 -1.77 -0.74 -0.27 0.50
H 1.96 1.93 -0.62 0.47 2.98 -2.18
H 1.49 2.68 2.53 -0.15 0.11 -0.04
H 2.33 3.16 1.08 0.34 0.71 -0.75
H 3.05 2.12 2.28 2.68 -0.41 1.25

Bond to hydrogen, length, relaxed length, force on H away from its neighbour:
C1–H11 1.04 1.08 1.65
C1–H12 1.04 1.09 1.37
C3–H13 1.09 1.09 -0.09
C3–H14 1.05 1.08 1.24
C3–H15 1.06 1.09 1.38
C4–H16 1.10 1.10 -0.42
C4–H17 1.01 1.09 3.53
C6–H18 1.05 1.09 1.08
C6–H19 1.12 1.08 -0.79
N7–H20 0.94 1.01 3.60
C9–H21 1.09 1.09 0.10
C9–H22 1.06 1.09 1.06
C9–H23 1.02 1.08 2.95

**NC(=O)[C@@H]1O[C@H]1c1ccc([N+](=O)[O-])cc1**

Energy above the relaxed shape: 2.88 eV

23
positions, forces
N 1.90 -3.61 -1.69 0.62 7.48 6.46
C 1.33 -2.58 -2.26 -1.45 2.88 -1.58
O 0.85 -2.52 -3.39 0.18 -0.59 0.39
C 1.22 -1.26 -1.47 0.82 -0.25 1.26
O 1.98 -1.23 -0.17 1.26 0.16 -1.07
C 0.62 -1.19 -0.11 -1.34 -2.09 -0.13
C -0.05 0.02 0.39 -2.61 -4.54 -0.63
C -1.38 -0.12 0.68 -1.47 6.84 1.93
C -2.13 1.10 1.14 4.53 0.04 -1.03
C -1.36 2.36 1.24 1.85 -6.93 -1.43
N -2.02 3.40 1.80 6.44 7.58 -2.06
O -3.11 3.46 2.10 -7.34 -1.59 2.40
O -1.35 4.54 1.74 -0.16 -2.27 0.38
C 0.06 2.36 0.89 -4.31 -0.35 0.95
C 0.59 1.15 0.47 3.66 5.44 -0.03
H 2.45 -3.39 -0.83 -0.80 -0.52 -1.07
H 1.99 -4.39 -2.08 0.90 -7.74 -4.21
H 1.24 -0.30 -1.99 0.23 -0.73 -0.17
H 0.17 -2.17 0.21 0.15 0.95 -0.04
H -1.95 -0.93 0.67 -1.53 -3.44 -0.31
H -3.14 1.12 1.48 -0.76 -0.31 0.06
H 0.46 3.34 1.03 1.17 0.27 -0.25
H 1.63 1.20 0.14 -0.05 -0.28 0.19

Bond to hydrogen, length, relaxed length, force on H away from its neighbour:
N1–H16 1.04 1.00 -1.41
N1–H17 0.88 1.00 8.85
C4–H18 1.09 1.09 -0.56
C6–H19 1.12 1.09 -0.90
C8–H20 0.99 1.08 3.70
C9–H21 1.07 1.08 0.73
C14–H22 1.07 1.08 0.65
C15–H23 1.09 1.07 -0.12